## Enthalpies of homolysis, calculated (gas phase, 298.15 K, some bonds left out, from a machine-learned potential, ±0.5 kcal/mol)

### Nc1ccc(O)o1

{"bond": "O-H", "radicals_formed": "Nc1ccc([O])o1 + [H]", "enthalpy_of_homolysis_kcal_per_mol": 58.6}
{"bond": "N-H", "radicals_formed": "[NH]c1ccc(O)o1 + [H]", "enthalpy_of_homolysis_kcal_per_mol": 74.1}
{"bond": "C-O", "radicals_formed": "Nc1cc[c]o1 + [OH]", "enthalpy_of_homolysis_kcal_per_mol": 117.2}
{"bond": "C-H", "radicals_formed": "Nc1c[c]c(O)o1 + [H]", "enthalpy_of_homolysis_kcal_per_mol": 118.1}
{"bond": "C-H", "radicals_formed": "Nc1[c]cc(O)o1 + [H]", "enthalpy_of_homolysis_kcal_per_mol": 119.3}

### COc1ccc(C=C(C2CC2)S(C)=O)cc1

{"bond": "C-S", "radicals_formed": "COc1ccc(C=C([S]=O)C2CC2)cc1 + [CH3]", "enthalpy_of_homolysis_kcal_per_mol": 50.6}
{"bond": "C-O", "radicals_formed": "[CH3] + CS(=O)C(=Cc1ccc([O])cc1)C1CC1", "enthalpy_of_homolysis_kcal_per_mol": 62.7}
{"bond": "C-S", "radicals_formed": "COc1ccc(C=[C]C2CC2)cc1 + C[S]=O", "enthalpy_of_homolysis_kcal_per_mol": 62.8}
{"bond": "C-H", "radicals_formed": "COc1ccc(C=C([C]2CC2)S(C)=O)cc1 + [H]", "enthalpy_of_homolysis_kcal_per_mol": 93.1}
{"bond": "C-H", "radicals_formed": "[CH2]Oc1ccc(C=C(C2CC2)S(C)=O)cc1 + [H]", "enthalpy_of_homolysis_kcal_per_mol": 97.7}
{"bond": "C-H", "radicals_formed": "[CH2]S(=O)C(=Cc1ccc(OC)cc1)C1CC1 + [H]", "enthalpy_of_homolysis_kcal_per_mol": 101.8}
{"bond": "C-H", "radicals_formed": "COc1ccc([C]=C(C2CC2)S(C)=O)cc1 + [H]", "enthalpy_of_homolysis_kcal_per_mol": 102.1}
{"bond": "C-O", "radicals_formed": "C[O] + CS(=O)C(=Cc1cc[c]cc1)C1CC1", "enthalpy_of_homolysis_kcal_per_mol": 102.4}
{"bond": "C-C", "radicals_formed": "COc1ccc(C=[C]S(C)=O)cc1 + [CH]1CC1", "enthalpy_of_homolysis_kcal_per_mol": 108.1}
{"bond": "C-H", "radicals_formed": "COc1ccc(C=C(C2[CH]C2)S(C)=O)cc1 + [H]", "enthalpy_of_homolysis_kcal_per_mol": 108.9}
{"bond": "C-H", "radicals_formed": "COc1c[c]c(C=C(C2CC2)S(C)=O)cc1 + [H]", "enthalpy_of_homolysis_kcal_per_mol": 111.4}
{"bond": "C-H", "radicals_formed": "COc1[c]cc(C=C(C2CC2)S(C)=O)cc1 + [H]", "enthalpy_of_homolysis_kcal_per_mol": 112.6}
{"bond": "C-C", "radicals_formed": "COc1cc[c]cc1 + [CH]=C(C1CC1)S(C)=O", "enthalpy_of_homolysis_kcal_per_mol": 117.9}

### CC(=O)NCN=CCN

{"bond": "C-N", "radicals_formed": "[CH2]NC(C)=O + [N]=CCN", "enthalpy_of_homolysis_kcal_per_mol": 70.0}
{"bond": "C-N", "radicals_formed": "[CH2]C=NCNC(C)=O + [NH2]", "enthalpy_of_homolysis_kcal_per_mol": 74.7}
{"bond": "C-H", "radicals_formed": "CC(=O)NCN=C[CH]N + [H]", "enthalpy_of_homolysis_kcal_per_mol": 75.5}
{"bond": "C-H", "radicals_formed": "CC(=O)N[CH]N=CCN + [H]", "enthalpy_of_homolysis_kcal_per_mol": 80.0}
{"bond": "C-C", "radicals_formed": "[CH]=NCNC(C)=O + [CH2]N", "enthalpy_of_homolysis_kcal_per_mol": 85.0}
{"bond": "C-N", "radicals_formed": "CC([NH])=O + [CH2]N=CCN", "enthalpy_of_homolysis_kcal_per_mol": 85.4}
{"bond": "C-C", "radicals_formed": "[CH3] + NCC=NCN[C]=O", "enthalpy_of_homolysis_kcal_per_mol": 88.8}
{"bond": "C-N", "radicals_formed": "C[C]=O + [NH]CN=CCN", "enthalpy_of_homolysis_kcal_per_mol": 95.7}
{"bond": "C-H", "radicals_formed": "CC(=O)NCN=[C]CN + [H]", "enthalpy_of_homolysis_kcal_per_mol": 98.2}
{"bond": "C-H", "radicals_formed": "[CH2]C(=O)NCN=CCN + [H]", "enthalpy_of_homolysis_kcal_per_mol": 98.4}
{"bond": "N-H", "radicals_formed": "CC(=O)NCN=CC[NH] + [H]", "enthalpy_of_homolysis_kcal_per_mol": 99.2}
{"bond": "N-H", "radicals_formed": "CC(=O)[N]CN=CCN + [H]", "enthalpy_of_homolysis_kcal_per_mol": 108.6}

### CC(=O)c1cccc2cc(S)[nH]c12

{"bond": "S-H", "radicals_formed": "CC(=O)c1cccc2cc([S])[nH]c12 + [H]", "enthalpy_of_homolysis_kcal_per_mol": 73.4}
{"bond": "N-H", "radicals_formed": "CC(=O)c1cccc2c1[N]C(S)=C2 + [H]", "enthalpy_of_homolysis_kcal_per_mol": 94.3}
{"bond": "C-S", "radicals_formed": "CC(=O)c1cccc2c[c][nH]c12 + [SH]", "enthalpy_of_homolysis_kcal_per_mol": 94.4}
{"bond": "C-H", "radicals_formed": "[CH2]C(=O)c1cccc2cc(S)[nH]c12 + [H]", "enthalpy_of_homolysis_kcal_per_mol": 96.7}
{"bond": "C-H", "radicals_formed": "CC(=O)c1[c]ccc2cc(S)[nH]c12 + [H]", "enthalpy_of_homolysis_kcal_per_mol": 112.3}
{"bond": "C-H", "radicals_formed": "CC(=O)c1cc[c]c2cc(S)[nH]c12 + [H]", "enthalpy_of_homolysis_kcal_per_mol": 113.1}
{"bond": "C-H", "radicals_formed": "CC(=O)c1c[c]cc2cc(S)[nH]c12 + [H]", "enthalpy_of_homolysis_kcal_per_mol": 113.4}
{"bond": "C-H", "radicals_formed": "CC(=O)c1cccc2[c]c(S)[nH]c12 + [H]", "enthalpy_of_homolysis_kcal_per_mol": 120.6}